Calculated dissociation curves (gas phase, molecules kept rigid in the shapes that they have in contact, zero with the same shapes far apart, from a machine-learned potential, ±0.4 kJ/mol)

**CC#C[C@@H](C)Cl and acetamide, CC(N)=O, Cl···N**

| distance (Å) | interaction energy (kJ/mol) |
| --- | --- |
| 3.09 | -23 |
| 3.29 | -29 |
| 3.49 | -31 |
| 3.69 | -30 |
| 3.89 | -27 |
| 4.19 | -22 |
| 4.49 | -17 |
| 4.99 | -11 |
| 5.49 | -7 |
| 6.49 | -3 |
| 7.49 | -1 |
| 9.49 | 0 |

**FCCCCCl and methyl formate, COC=O, F···C**

| distance (Å) | interaction energy (kJ/mol) |
| --- | --- |
| 2.86 | -9 |
| 3.06 | -17 |
| 3.26 | -18 |
| 3.46 | -17 |
| 3.66 | -15 |
| 3.96 | -12 |
| 4.26 | -10 |
| 4.76 | -6 |
| 5.26 | -4 |
| 6.26 | -2 |
| 7.26 | -1 |
| 9.26 | -1 |

**C1CN1 and chloroform, ClC(Cl)Cl, N···H**

| distance (Å) | interaction energy (kJ/mol) |
| --- | --- |
| 1.75 | -12 |
| 1.95 | -26 |
| 2.15 | -29 |
| 2.35 | -27 |
| 2.55 | -23 |
| 2.85 | -18 |
| 3.15 | -13 |
| 3.65 | -8 |
| 4.15 | -5 |
| 5.15 | -2 |
| 6.15 | -1 |
| 8.15 | 0 |